Bond lengths and angles, calculated (gas phase, atoms numbered as in the SMILES, hydrogens last)

**O=C(O[C@H]1OCN[C@@H]2CSC[C@H]12)c1ccccc1**

bond: length (Å)
O1=C2: 1.208
C2-O3: 1.344
O3-C4: 1.448
C4-O5: 1.383
O5-C6: 1.440
C6-N7: 1.428
N7-C8: 1.460
C8-C9: 1.515
C9-S10: 1.822
S10-C11: 1.827
C11-C12: 1.531
C2-C13: 1.486
C13:C14: 1.394
C14:C15: 1.389
C15:C16: 1.391
C16:C17: 1.392
C17:C18: 1.388
C12-C4: 1.524
C18:C13: 1.394
C12-C8: 1.532

angle: value (degrees)
O1-C2-O3: 123.3
O1-C2-C13: 124.2
O3-C2-C13: 112.5
C2-O3-C4: 115.5
O3-C4-O5: 107.3
O3-C4-C12: 109.2
O5-C4-C12: 113.0
C4-O5-C6: 113.3
O5-C6-N7: 114.2
C6-N7-C8: 110.9
N7-C8-C9: 110.7
N7-C8-C12: 111.5
C9-C8-C12: 105.7
C8-C9-S10: 105.6

**O=C(O[C@H]1OCN[C@@H]2CSC[C@@H]12)c1ccccc1**

bond: length (Å)
O1=C2: 1.206
C2-O3: 1.348
O3-C4: 1.441
C4-O5: 1.391
O5-C6: 1.437
C6-N7: 1.436
N7-C8: 1.456
C8-C9: 1.515
C9-S10: 1.826
S10-C11: 1.835
C11-C12: 1.516
C2-C13: 1.486
C13:C14: 1.394
C14:C15: 1.389
C15:C16: 1.391
C16:C17: 1.392
C17:C18: 1.388
C12-C4: 1.521
C18:C13: 1.394
C12-C8: 1.526

angle: value (degrees)
O1-C2-O3: 123.7
O1-C2-C13: 124.3
O3-C2-C13: 112.0
C2-O3-C4: 116.7
O3-C4-O5: 107.9
O3-C4-C12: 109.5
O5-C4-C12: 110.6
C4-O5-C6: 114.0
O5-C6-N7: 114.5
C6-N7-C8: 109.2
N7-C8-C9: 114.5
N7-C8-C12: 112.2
C9-C8-C12: 105.7
C8-C9-S10: 105.0